Isomers (computed, isolated molecules, 298.15 K)

**C7H9NO (±0.8 kJ/mol)**

isomer	relative enthalpy (kJ/mol)
C#C/N=C/C=C/CCO	0.0
C#C/N=C\C=C\CCO	3.2
C#C/N=C/C=C\CCO	9.1
C#C/N=C\C=C/CCO	9.6

**C7H10O2S (±0.8 kJ/mol)**

isomer	relative enthalpy (kJ/mol)
C=C/C=C(/OC)C(=O)SC	0.0
C=C/C=C(\OC)C(=O)SC	0.4

**C4H5BN2O5 (±2 kJ/mol)**

isomer	relative enthalpy (kJ/mol)
O=C1CC(=O)N(B(O)O)C(=O)N1	0.0
COC(=O)OB(O)c1cnon1	442.2

**C7H14N2O2 (±0.9 kJ/mol)**

isomer	relative enthalpy (kJ/mol)
CN(C)CC(=O)/C=C(\O)CN	0.0
CN(C)CC(=O)/C=C(/O)CN	21.5

**C10H12BClF2N6O3S (±1.4 kJ/mol)**

isomer	relative enthalpy (kJ/mol)
CN(C)[C@H](B(O)O)[C@](c1ncsc1C=O)(C(F)F)n1nnnc1Cl	0.0
CN(C)[C@H](B(O)O)[C@@](c1ncsc1C=O)(C(F)F)n1nnnc1Cl	21.0

**C10H17N3O3S (±1.1 kJ/mol)**

isomer	relative enthalpy (kJ/mol)
CC(=O)NC[C@H]1C[C@](C=O)(C(N)=O)N[C@@H](C)S1	0.0
CC(=O)NC[C@H]1C[C@](C=O)(C(N)=O)N[C@H](C)S1	10.8
CC(=O)NC[C@H]1C[C@@](C=O)(C(N)=O)N[C@@H](C)S1	12.0

**C7H15N5OSi (±1 kJ/mol)**

isomer	relative enthalpy (kJ/mol)
CNC[Si](C)(C)c1n[nH]c(/C=N\O)n1	0.0
CNC[Si](C)(C)c1n[nH]c(/C=N/O)n1	4.7

**C10H10O2S (±2 kJ/mol)**

isomer	relative enthalpy (kJ/mol)
CC(=O)CC(=O)c1cccc(S)c1	0.0
CSCC(=O)c1cccc(C=O)c1	24.8
CSc1cccc(C(=O)CC=O)c1	36.4